Calculated positions (bohr), relaxed molecules. Atoms in the order of the SMILES, hydrogens last

23
C7H12N2O2
C 5.282 -4.196 -5.696
C 2.519 -4.225 -5.071
O 0.968 -5.525 -6.092
O 1.688 -2.659 -3.200
N 3.630 -1.166 -2.093
C 2.673 0.201 -0.323
C 0.098 0.326 0.522
C -0.499 1.924 2.437
N -2.789 2.178 3.565
C -4.922 0.834 2.517
C -3.345 4.492 4.910
H 6.397 -4.655 -4.034
H 5.853 -2.318 -6.299
H 5.593 -5.564 -7.188
H 4.072 1.386 0.592
H -1.285 -0.859 -0.385
H 0.961 3.117 3.236
H -5.454 1.561 0.654
H -6.523 1.032 3.791
H -4.469 -1.164 2.334
H -4.660 4.106 6.444
H -4.179 5.924 3.672
H -1.610 5.251 5.708

Bonds of each atom but hydrogen, with their lengths:
C1: C2 2.833, H12 2.053, H13 2.053, H14 2.048
C2: C1 2.833, O3 2.267, O4 2.578
O3: C2 2.267
O4: C2 2.578, N5 2.688
N5: O4 2.688, C6 2.433
C6: N5 2.433, C7 2.713, H15 2.049
C7: C6 2.713, C8 2.565, H16 2.035
C8: C7 2.565, N9 2.565, H17 2.048
N9: C8 2.565, C10 2.730, C11 2.734
C10: N9 2.730, H18 2.069, H19 2.056, H20 2.057
C11: N9 2.734, H21 2.057, H22 2.069, H23 2.055

Double bonds: C2=O3, N5=C6, C7=C8

SMILES: CC(=O)O/N=C\C=C\N(C)C


31
C10H19OP
C 5.997 -1.332 0.283
C 4.157 -1.521 -1.428
C 2.538 0.636 -2.287
C 3.297 1.391 -4.968
O 5.806 2.300 -5.107
C -0.265 -0.061 -2.231
C -1.264 -0.832 0.382
C -3.878 -1.873 0.181
C -4.670 -4.005 1.268
P -0.973 1.845 2.675
C -3.831 3.691 1.952
C -2.040 0.273 5.572
H 6.371 0.442 1.229
H 7.148 -2.941 0.795
H 3.808 -3.332 -2.338
H 2.883 2.255 -1.056
H 2.095 2.927 -5.626
H 3.024 -0.220 -6.245
H 6.864 1.104 -4.242
H -0.591 -1.630 -3.538
H -1.375 1.531 -2.947
H -0.021 -2.291 1.163
H -5.205 -0.779 -0.935
H -6.597 -4.652 1.060
H -3.404 -5.161 2.384
H -3.712 4.460 0.045
H -3.914 5.281 3.257
H -5.561 2.589 2.138
H -2.238 1.692 7.052
H -0.613 -1.081 6.183
H -3.837 -0.700 5.319

Bonds of each atom but hydrogen, with their lengths:
C1: C2 2.520, H13 2.045, H14 2.043
C2: C1 2.520, C3 2.830, H15 2.057
C3: C2 2.830, C4 2.887, C6 2.889, H16 2.063
C4: C3 2.887, O5 2.672, H17 2.058, H18 2.074
O5: C4 2.672, H19 1.816
C6: C3 2.889, C7 2.902, H20 2.068, H21 2.069
C7: C6 2.902, C8 2.821, P10 3.537, H22 2.070
C8: C7 2.821, C9 2.521, H23 2.050
C9: C8 2.521, H24 2.043, H25 2.046
P10: C7 3.537, C11 3.478, C12 3.464
C11: P10 3.478, H26 2.060, H27 2.059, H28 2.060
C12: P10 3.464, H29 2.060, H30 2.060, H31 2.059

Double bonds: C1=C2, C8=C9

SMILES: C=C[C@@H](CO)C[C@H](C=C)P(C)C


32
C13H15F3O
C -1.814 -1.650 -8.565
C 0.417 -0.053 -7.703
C 0.478 2.478 -9.074
C 0.325 0.415 -4.883
O 0.476 -1.949 -3.613
C 0.444 -1.884 -1.071
C 0.236 0.157 0.418
C 0.226 0.016 3.185
C 1.285 -2.004 4.524
C 1.199 -2.081 7.141
C 0.073 -0.117 8.476
C 0.064 -0.125 11.304
F 1.945 1.290 12.255
F -2.088 0.818 12.245
F 0.348 -2.449 12.255
C -0.955 1.927 7.185
C -0.874 1.985 4.567
H -3.587 -0.653 -8.219
H -1.695 -2.039 -10.584
H -1.880 -3.443 -7.561
H 2.166 -1.075 -8.102
H 2.117 3.599 -8.529
H 0.543 2.198 -11.112
H -1.218 3.574 -8.646
H 1.900 1.612 -4.279
H -1.446 1.358 -4.369
H 0.587 -3.773 -0.306
H -0.006 2.013 -0.398
H 2.224 -3.513 3.517
H 2.023 -3.655 8.146
H -1.826 3.455 8.222
H -1.692 3.569 3.568

Bonds of each atom but hydrogen, with their lengths:
C1: C2 2.876, H18 2.063, H19 2.060, H20 2.056
C2: C1 2.876, C3 2.879, C4 2.860, H21 2.065
C3: C2 2.879, H22 2.059, H23 2.058, H24 2.064
C4: C2 2.860, O5 2.688, H25 2.068, H26 2.071
O5: C4 2.688, C6 2.543
C6: O5 2.543, C7 2.535, H27 2.043
C7: C6 2.535, C8 2.771, H28 2.042
C8: C7 2.771, C9 2.645, C17 2.645
C9: C8 2.645, C10 2.620, H29 2.043
C10: C9 2.620, C11 2.628, H30 2.041
C11: C10 2.628, C12 2.828, C16 2.627
C12: C11 2.828, F13 2.539, F14 2.531, F15 2.527
F13: C12 2.539
F14: C12 2.531
F15: C12 2.527
C16: C11 2.627, C17 2.620, H31 2.042
C17: C8 2.645, C16 2.620, H32 2.044

Double bond: C6=C7
Aromatic bonds: C8:C9, C8:C17, C9:C10, C10:C11, C11:C16, C16:C17

SMILES: CC(C)CO/C=C/c1ccc(C(F)(F)F)cc1


22
C10H9NO2
C 1.838 -5.859 -1.832
C -0.147 -3.861 -1.412
O -2.071 -4.279 -0.228
C 0.288 -1.332 -2.487
C 2.380 -0.900 -3.789
O 4.199 -0.528 -4.942
C -1.606 0.766 -2.032
C -1.165 2.080 0.456
C 0.277 4.275 0.595
C 0.688 5.393 2.935
N -0.220 4.478 5.102
C -1.605 2.373 4.950
C -2.129 1.118 2.704
H 1.207 -7.620 -0.995
H 3.618 -5.284 -0.967
H 2.173 -6.134 -3.848
H -3.466 -0.112 -2.046
H -1.531 2.136 -3.567
H 1.064 5.124 -1.092
H 1.799 7.104 3.077
H -2.335 1.654 6.720
H -3.250 -0.591 2.702

Bonds of each atom but hydrogen, with their lengths:
C1: C2 2.848, H14 2.049, H15 2.061, H16 2.062
C2: C1 2.848, O3 2.297, C4 2.782
O3: C2 2.297
C4: C2 2.782, C5 2.502, C7 2.863
C5: C4 2.502, O6 2.186
O6: C5 2.186
C7: C4 2.863, C8 2.848, H17 2.057, H18 2.059
C8: C7 2.848, C9 2.630, C13 2.628
C9: C8 2.630, C10 2.626, H19 2.046
C10: C9 2.626, N11 2.521, H20 2.045
N11: C10 2.521, C12 2.524
C12: N11 2.524, C13 2.626, H21 2.045
C13: C8 2.628, C12 2.626, H22 2.044

Double bonds: C2=O3, C4=C5, C5=O6
Aromatic bonds: C8:C9, C8:C13, C9:C10, C10:N11, N11:C12, C12:C13

SMILES: CC(=O)C(=C=O)Cc1ccncc1